Bond dissociation enthalpy by substituent (calculated, gas phase, 298.15 K, ±0.5 kcal/mol)

substituent: molecule; product; bond dissociation enthalpy (kcal/mol)
- ethynyl: tert-butylacetylene, C#CC(C)(C)C; C#C[C](C)C + [CH3]; 76.8
- carbamoyl: CC(C)(C)C(N)=O; [CH3] + C[C](C)C(N)=O; 80.2
- nitro: CC(C)(C)[N+](=O)[O-]; [CH3] + C[C](C)[N+](=O)[O-]; 84.3
- benzyl: CC(C)(C)Cc1ccccc1; [CH3] + C[C](C)Cc1ccccc1; 87.2
- hydroxymethyl: CC(C)(C)CO; [CH3] + C[C](C)CO; 87.7